Calculated conformers (gas phase, atoms numbered as in the SMILES, hydrogens last, machine-learned potential, ±0.4 kJ/mol):

C=C/C=C(\B(O)O)C(=O)C#CC:

conformer: shape, relative energy (kJ/mol)
1: C1-C2-C3-C4 180°; C3-C4-B5-O6 0°; C4-B5-O6-H17 180°; C4-B5-O7-H18 0°; C3-C4-C8-O9 -180°; hydrogen bond O7-H···O9 1.81 Å, 0.0
2: C1-C2-C3-C4 179°; C3-C4-B5-O6 -169°; C4-B5-O6-H17 1°; C4-B5-O7-H18 179°; C3-C4-C8-O9 -18°, 25.1
3: C1-C2-C3-C4 -180°; C3-C4-B5-O6 6°; C4-B5-O6-H17 -180°; C4-B5-O7-H18 1°; C3-C4-C8-O9 -10°, 25.2
4: C1-C2-C3-C4 -179°; C3-C4-B5-O6 111°; C4-B5-O6-H17 176°; C4-B5-O7-H18 -179°; C3-C4-C8-O9 171°, 44.0

C=C/C=C(/B(O)O)C(=O)C(=C)C:

1: C1-C2-C3-C4 -179°; C3-C4-B5-O6 -153°; C4-B5-O6-H17 4°; C4-B5-O7-H18 -177°; C3-C4-C8-O9 130°; hydrogen bond O6-H···O9 1.95 Å, 0.0
2: C1-C2-C3-C4 178°; C3-C4-B5-O6 -179°; C4-B5-O6-H17 -2°; C4-B5-O7-H18 -178°; C3-C4-C8-O9 48°, 23.9
3: C1-C2-C3-C4 39°; C3-C4-B5-O6 -35°; C4-B5-O6-H17 -6°; C4-B5-O7-H18 -2°; C3-C4-C8-O9 -122°; hydrogen bond O7-H···O9 2.01 Å, 25.9
4: C1-C2-C3-C4 39°; C3-C4-B5-O6 22°; C4-B5-O6-H17 7°; C4-B5-O7-H18 -179°; C3-C4-C8-O9 -100°, 33.7

C=C/C=C(\B(O)O)C(=O)C(=C)C:

1: C1-C2-C3-C4 -178°; C3-C4-B5-O6 155°; C4-B5-O6-H17 -1°; C4-B5-O7-H18 -180°; C3-C4-C8-O9 -144°; hydrogen bond O6-H···O9 1.84 Å, 0.0
2: C1-C2-C3-C4 -177°; C3-C4-B5-O6 39°; C4-B5-O6-H17 6°; C4-B5-O7-H18 -3°; C3-C4-C8-O9 137°; hydrogen bond O7-H···O9 1.94 Å, 26.6
3: C1-C2-C3-C4 179°; C3-C4-B5-O6 41°; C4-B5-O6-H17 -178°; C4-B5-O7-H18 0°; C3-C4-C8-O9 39°, 27.2
4: C1-C2-C3-C4 179°; C3-C4-B5-O6 30°; C4-B5-O6-H17 -179°; C4-B5-O7-H18 -177°; C3-C4-C8-O9 -130°, 39.8

C=C/C=C(/B(O)O)C(=O)C(C)(C)C:

1: C1-C2-C3-C4 -180°; C3-C4-B5-O6 32°; C4-B5-O6-H18 -176°; C4-B5-O7-H19 5°; C3-C4-C8-O9 117°; hydrogen bond O7-H···O9 2.03 Å, 0.0
2: C1-C2-C3-C4 -180°; C3-C4-B5-O6 39°; C4-B5-O6-H18 6°; C4-B5-O7-H19 4°; C3-C4-C8-O9 112°; hydrogen bond O7-H···O9 2.08 Å, 11.1
3: C1-C2-C3-C4 -178°; C3-C4-B5-O6 176°; C4-B5-O6-H18 -178°; C4-B5-O7-H19 -1°; C3-C4-C8-O9 -72°, 11.2

C=C/C=C(/B(O)O)C(=O)C(N)=O:

1: C1-C2-C3-C4 -180°; C3-C4-B5-O6 -24°; C4-B5-O6-H17 177°; C4-B5-O7-H18 -7°; C3-C4-C8-O9 37°; hydrogen bond O7-H···O12 1.71 Å, 0.0
2: C1-C2-C3-C4 180°; C3-C4-B5-O6 47°; C4-B5-O6-H17 15°; C4-B5-O7-H18 -179°; C3-C4-C8-O9 30°, 14.9
3: C1-C2-C3-C4 179°; C3-C4-B5-O6 -137°; C4-B5-O6-H17 -176°; C4-B5-O7-H18 -175°; C3-C4-C8-O9 35°, 25.3
4: C1-C2-C3-C4 -179°; C3-C4-B5-O6 -5°; C4-B5-O6-H17 178°; C4-B5-O7-H18 -180°; C3-C4-C8-O9 103°, 36.8

C=C/C=C(\B(O)O)C(=O)C(N)=O:

1: C1-C2-C3-C4 -179°; C3-C4-B5-O6 -15°; C4-B5-O6-H17 -179°; C4-B5-O7-H18 -1°; C3-C4-C8-O9 -160°; hydrogen bond O7-H···O9 1.84 Å, 0.0
2: C1-C2-C3-C4 -179°; C3-C4-B5-O6 67°; C4-B5-O6-H17 14°; C4-B5-O7-H18 180°; C3-C4-C8-O9 13°, 10.3
3: C1-C2-C3-C4 179°; C3-C4-B5-O6 79°; C4-B5-O6-H17 180°; C4-B5-O7-H18 -179°; C3-C4-C8-O9 3°, 21.6